Enthalpies of isomers (computed, isolated molecules, 298.15 K, from a machine-learned potential, ±0.2 kcal/mol):

**C10H17NO3**

isomer	enthalpy above the lowest of these (kcal/mol)
COC(=O)CN[C@H]1CC[C@@H]2CCO[C@@H]21	0.0
COC(=O)CN[C@H]1CC[C@H]2CCO[C@H]21	0.2
COC(=O)CN[C@H]1CC[C@H]2CCO[C@@H]21	10.4
COC(=O)CN[C@H]1CC[C@@H]2CCO[C@H]21	11.0

**C7H10BrNO2**

isomer	enthalpy above the lowest of these (kcal/mol)
C=C[C@H](Br)C[C@H](C=C)[N+](=O)[O-]	0.0
C=C[C@H](Br)C[C@@H](C=C)[N+](=O)[O-]	0.1